Proton affinities (computed, isolated molecules, 298.15 K, machine-learned potential, ±0.6 kcal/mol):

CC(NC(=O)c1ccccc1)S(C)(=O)=O:

ion formed: atom | proton affinity (kcal/mol)
CC(NC(=[OH+])c1ccccc1)S(C)(=O)=O: O | 216.3

C=CC=C(C(=O)CC(=O)O)C(C)C:

C=CC=C(C(=[OH+])CC(=O)O)C(C)C: O | 215.1

Nc1cc(-c2ccccc2)[nH]n1:

Nc1cc(-c2ccccc2)[nH][nH+]1: N | 226.4
[NH3+]c1cc(-c2ccccc2)[nH]n1: N | 213.8

Cc1cccnc1C(F)(F)F:

Cc1ccc[nH+]c1C(F)(F)F: N | 216.6